Bonds broken and formed (computed, isolated molecules, 298.15 K, bond dissociation enthalpies in kJ/mol, machine-learned potential, ±2 kJ/mol):

CC(C)N1CCN(Cl)CC1 + chloromethane (CCl) -> isobutane (CC(C)C) + ClN1CCN(Cl)CC1
Broken: C-N in CC(C)N1CCN(Cl)CC1 332.0, C-Cl in chloromethane (CCl) 349.7
Formed: C-C in isobutane (CC(C)C) 369.2, N-Cl in ClN1CCN(Cl)CC1 241.9
ΔH = 681.7 - 611.1 = 70.6 kJ/mol

CC(C)N1CCN(N)CC1 + hydrogen chloride (Cl) -> chloromethane (CCl) + CCN1CCN(N)CC1
Broken: C-C in CC(C)N1CCN(N)CC1 339.5, Cl-H in hydrogen chloride (Cl) 431.1
Formed: C-Cl in chloromethane (CCl) 349.7, C-H in CCN1CCN(N)CC1 386.5
ΔH = 770.6 - 736.2 = 34.4 kJ/mol